Vibrations (computed, gas phase, harmonic)

C=C/C=C(\SC)C(=O)Cl, C6H7ClOS:

Frequencies (harmonic, cm-1): 38, 72, 114, 133, 168, 182, 198, 257, 310, 377, 408, 427, 502, 662, 684, 704, 737, 763, 932, 956, 979, 981, 1001, 1032, 1110, 1227, 1314, 1318, 1354, 1451, 1473, 1498, 1604, 1664, 1800, 3058, 3150, 3150, 3170, 3184, 3194, 3249
Zero-point energy: 72.3 kcal/mol
Entropy at 298.15 K (vibrations below 60 cm^-1 counted as 60): 427.4 J/(mol K)
Rotational constants (GHz): 1.180, 1.001, 0.572

C[Si](C)(C)/C(O)=C\C(=O)CCO, C8H16O3Si:

Frequencies (harmonic, cm-1): 32, 42, 69, 82, 107, 110, 153, 163, 183, 209, 218, 221, 225, 232, 245, 283, 364, 395, 462, 468, 538, 547, 572, 592, 660, 688, 691, 704, 716, 755, 791, 860, 867, 870, 872, 893, 909, 989, 1064, 1092, 1104, 1211, 1233, 1236, 1268, 1286, 1287, 1294, 1378, 1398, 1431, 1434, 1450, 1454, 1462, 1469, 1470, 1482, 1487, 1512, 1616, 1706, 3013, 3023, 3032, 3033, 3033, 3077, 3091, 3099, 3106, 3106, 3107, 3154, 3155, 3171, 3793, 3814
Zero-point energy: 145.0 kcal/mol
Entropy at 298.15 K (vibrations below 60 cm^-1 counted as 60): 529.4 J/(mol K)
Rotational constants (GHz): 1.383, 0.451, 0.391